Electron affinities of radicals, computed (gas phase, 298.15 K, from a machine-learned potential, ±0.7 kcal/mol)

| radical | anion | electron affinity (kcal/mol) |
| --- | --- | --- |
| CP(C)C1(Br)Cc2cnnnc2CC(CC[O])C1 | CP(C)C1(Br)Cc2cnnnc2CC(CC[O-])C1 | 61.7 |